**Computed bond strengths (isolated molecules, 298.15 K, some bonds left out, from a machine-learned potential, ±0.5 kcal/mol)**

**COCC(=O)N(C)CO**

bond: radicals formed, bond dissociation enthalpy (kcal/mol)
- C-O: [CH3] (methyl radical) + CN(CO)C(=O)C[O], 83.6
- C-O: C[O] (methoxy radical) + [CH2]C(=O)N(C)CO, 81.2
- C-C: [CH2]OC + CN([C]=O)CO, 82.7
- C-N: COC[C]=O + C[N]CO, 92.8
- C-N: COCC(=O)[N]CO + [CH3] (methyl radical), 91.9
- C-N: C[N]C(=O)COC + [CH2]O, 93.0
- C-O: [CH2]N(C)C(=O)COC + [OH] (hydroxyl radical), 92.8
- C-H: [CH2]OCC(=O)N(C)CO + [H] (hydrogen atom), 97.6
- C-H: CO[CH]C(=O)N(C)CO + [H] (hydrogen atom), 89.7
- C-H: [CH2]N(CO)C(=O)COC + [H] (hydrogen atom), 94.1
- C-H: COCC(=O)N(C)[CH]O + [H] (hydrogen atom), 95.2
- O-H: COCC(=O)N(C)C[O] + [H] (hydrogen atom), 107.6

**N#CC1CCSC1**

- C-C: [C]#N + [CH]1CCSC1, 117.7
- C-H: N#C[C]1CCSC1 + [H] (hydrogen atom), 89.9
- C-H: N#CC1[CH]CSC1 + [H] (hydrogen atom), 99.4
- C-H: N#CC1C[CH]SC1 + [H] (hydrogen atom), 91.4
- C-H: N#CC1[CH]SCC1 + [H] (hydrogen atom), 91.4

**CC(=O)NCCF**

- C-C: [CH3] (methyl radical) + O=[C]NCCF, 89.0
- C-N: C[C]=O (acetyl radical) + [NH]CCF, 97.5
- C-N: CC([NH])=O + [CH2]CF, 97.1
- C-C: [CH2]NC(C)=O + [CH2]F, 86.4
- C-F: [CH2]CNC(C)=O + [F] (fluorine atom), 114.2
- C-H: [CH2]C(=O)NCCF + [H] (hydrogen atom), 98.5
- N-H: CC(=O)[N]CCF + [H] (hydrogen atom), 109.2
- C-H: CC(=O)N[CH]CF + [H] (hydrogen atom), 93.7
- C-H: CC(=O)NC[CH]F + [H] (hydrogen atom), 100.9

**CC(=O)OOCC1CO1**

- C-O: C[C]=O (acetyl radical) + [O]OCC1CO1, 79.4
- O-O: CC([O])=O + [O]CC1CO1, 37.7
- C-O: CC(=O)O[O] + [CH2]C1CO1, 73.9
- C-H: [CH2]C(=O)OOCC1CO1 + [H] (hydrogen atom), 99.5
- C-H: CC(=O)OOC[C]1CO1 + [H] (hydrogen atom), 104.9
- C-H: CC(=O)OOCC1[CH]O1 + [H] (hydrogen atom), 104.1

**CP(C)C=CC(N)=O**

- C-P: [CH3] (methyl radical) + C[P]C=CC(N)=O, 68.9
- C-P: C[P]C + [CH]=CC(N)=O, 84.3
- C-C: [CH]=CP(C)C + N[C]=O, 97.6
- C-N: CP(C)C=C[C]=O + [NH2] (amino radical), 97.4
- C-H: [CH2]P(C)C=CC(N)=O + [H] (hydrogen atom), 98.1
- C-H: CP(C)[C]=CC(N)=O + [H] (hydrogen atom), 101.0
- C-H: CP(C)C=[C]C(N)=O + [H] (hydrogen atom), 107.3
- N-H: CP(C)C=CC([NH])=O + [H] (hydrogen atom), 110.6

**CCN(C)C(=O)CO**

- C-C: [CH3] (methyl radical) + [CH2]N(C)C(=O)CO, 82.6
- C-N: [CH2]C (ethyl radical) + C[N]C(=O)CO, 91.0
- C-N: CC[N]C(=O)CO + [CH3] (methyl radical), 89.9
- C-N: CC[N]C + O=[C]CO, 93.9
- C-C: CCN(C)[C]=O + [CH2]O, 84.8
- C-O: [CH2]C(=O)N(C)CC + [OH] (hydroxyl radical), 93.7
- C-H: [CH2]CN(C)C(=O)CO + [H] (hydrogen atom), 102.3
- C-H: C[CH]N(C)C(=O)CO + [H] (hydrogen atom), 94.3
- C-H: [CH2]N(CC)C(=O)CO + [H] (hydrogen atom), 92.3
- C-H: CCN(C)C(=O)[CH]O + [H] (hydrogen atom), 85.2
- O-H: CCN(C)C(=O)C[O] + [H] (hydrogen atom), 109.5

**CC(=O)CCC(N)O**

- C-C: [CH3] (methyl radical) + NC(O)CC[C]=O, 85.1
- C-C: C[C]=O (acetyl radical) + [CH2]CC(N)O, 84.9
- C-C: [CH2]C(C)=O + [CH2]C(N)O, 85.9
- C-C: [CH2]CC(C)=O + N[CH]O, 87.7
- C-N: CC(=O)CC[CH]O + [NH2] (amino radical), 86.0
- C-O: CC(=O)CC[CH]N + [OH] (hydroxyl radical), 93.9
- C-H: [CH2]C(=O)CCC(N)O + [H] (hydrogen atom), 97.2
- C-H: CC(=O)[CH]CC(N)O + [H] (hydrogen atom), 92.3
- C-H: CC(=O)C[CH]C(N)O + [H] (hydrogen atom), 99.2
- C-H: CC(=O)CC[C](N)O + [H] (hydrogen atom), 93.1
- N-H: CC(=O)CCC([NH])O + [H] (hydrogen atom), 100.9
- O-H: CC(=O)CCC(N)[O] + [H] (hydrogen atom), 105.8

**CSc1ccc(O)cc1**

- C-S: [CH3] (methyl radical) + Oc1ccc([S])cc1, 64.6
- C-S: C[S] + Oc1cc[c]cc1, 86.5
- C-O: CSc1cc[c]cc1 + [OH] (hydroxyl radical), 111.3
- C-H: [CH2]Sc1ccc(O)cc1 + [H] (hydrogen atom), 93.4
- C-H: CSc1[c]cc(O)cc1 + [H] (hydrogen atom), 112.3
- C-H: CSc1c[c]c(O)cc1 + [H] (hydrogen atom), 113.1
- O-H: CSc1ccc([O])cc1 + [H] (hydrogen atom), 83.0